**Conformers (calculated, gas phase, atoms numbered as in the SMILES, hydrogens last, from a machine-learned potential, ±0.004 eV)**

N#CC(=O)C(=O)F

conformer	shape	ΔE (eV)
1	C2-C3-C5-O6 0°	0.000
2	C2-C3-C5-O6 -180°	0.052

7
N#CC(=O)C(=O)F conformer 1, 0.000 eV
N -0.7897 2.3299 0.7558
C -0.6653 1.2588 0.3369
C -0.5513 -0.0970 -0.2083
O -1.4667 -0.6674 -0.7287
C 0.8373 -0.7145 -0.0519
O 1.7568 -0.1778 0.4577
F 0.8788 -1.9319 -0.5616

7
N#CC(=O)C(=O)F conformer 2, 0.052 eV
N 0.2928 1.0116 -2.3140
C 0.1971 0.3187 -1.3922
C 0.0808 -0.5735 -0.2358
O 0.1840 -1.7625 -0.3272
C -0.1841 0.0854 1.1233
O -0.2953 -0.4893 2.1423
F -0.2752 1.4097 1.0037

N#CC(=O)C(=O)Oc1ccccc1

conformer	shape	ΔE (eV)
1	C2-C3-C5-O6 -1°; C3-C5-O7-C8 179°; C5-O7-C8-C9 58°	0.000
2	C2-C3-C5-O6 0°; C3-C5-O7-C8 -180°; C5-O7-C8-C9 -91°	0.005
3	C2-C3-C5-O6 49°; C3-C5-O7-C8 27°; C5-O7-C8-C9 56°	0.169

18
N#CC(=O)C(=O)Oc1ccccc1 conformer 1, 0.000 eV
N 2.5090 -1.2914 -4.6407
C 1.6062 -0.9376 -4.0098
C 0.4215 -0.4737 -3.2714
O -0.6041 -0.1970 -3.8265
C 0.6379 -0.3895 -1.7588
O 1.6795 -0.7033 -1.2587
O -0.4632 0.0570 -1.1601
C -0.4461 0.1859 0.2376
C 0.4921 0.9845 0.8693
C 0.4156 1.1247 2.2499
C -0.5837 0.4787 2.9705
C -1.5172 -0.3114 2.3100
C -1.4530 -0.4625 0.9291
H 1.2647 1.4788 0.3008
H 1.1413 1.7402 2.7608
H -0.6351 0.5935 4.0433
H -2.2977 -0.8108 2.8650
H -2.1678 -1.0659 0.3898

18
N#CC(=O)C(=O)Oc1ccccc1 conformer 2, 0.005 eV
N 3.0773 3.7851 2.2799
C 2.2360 3.4294 1.5701
C 1.1533 3.0492 0.6496
O 0.5478 3.8633 0.0119
C 0.8936 1.5427 0.5994
O 1.5327 0.7744 1.2583
O -0.0970 1.2654 -0.2460
C -0.4300 -0.0949 -0.3729
C 0.1963 -0.8438 -1.3518
C -0.1758 -2.1746 -1.5068
C -1.1566 -2.7271 -0.6904
C -1.7718 -1.9501 0.2852
C -1.4091 -0.6180 0.4510
H 0.9529 -0.3915 -1.9758
H 0.3018 -2.7767 -2.2657
H -1.4421 -3.7613 -0.8148
H -2.5349 -2.3776 0.9189
H -1.8744 0.0061 1.1997

18
N#CC(=O)C(=O)Oc1ccccc1 conformer 3, 0.169 eV
N 2.8737 -0.6051 -3.0218
C 2.2373 -1.0398 -2.1585
C 1.3986 -1.5019 -1.0447
O 1.8328 -1.6706 0.0619
C -0.0275 -1.8973 -1.4449
O -0.1790 -2.6363 -2.3710
O -1.0277 -1.4913 -0.6543
C -0.8265 -0.3313 0.1003
C -0.4834 0.8500 -0.5374
C -0.3105 1.9978 0.2313
C -0.5015 1.9508 1.6064
C -0.8652 0.7546 2.2201
C -1.0272 -0.4012 1.4677
H -0.3727 0.8773 -1.6135
H -0.0380 2.9251 -0.2509
H -0.3729 2.8441 2.1996
H -1.0161 0.7191 3.2890
H -1.2942 -1.3441 1.9207

N#CCC(=O)C(=O)Br

conformer	shape	ΔE (eV)
1	C2-C3-C4-O5 0°; C3-C4-C6-O7 -1°	0.000
2	C2-C3-C4-O5 120°; C3-C4-C6-O7 -16°	0.025
3	C2-C3-C4-O5 144°; C3-C4-C6-O7 125°	0.093

10
N#CCC(=O)C(=O)Br conformer 1, 0.000 eV
N 2.0642 2.0945 1.2770
C 1.4925 1.3441 0.6110
C 0.7879 0.3998 -0.2458
C -0.4899 -0.1110 0.3944
O -0.9022 0.2071 1.4696
C -1.2387 -1.1179 -0.5073
O -0.8383 -1.4265 -1.5817
Br -2.8455 -1.8046 0.2644
H 0.5412 0.8653 -1.2008
H 1.4287 -0.4507 -0.4808

10
N#CCC(=O)C(=O)Br conformer 2, 0.025 eV
N -1.9915 1.4612 1.1495
C -1.5489 0.5986 0.5212
C -0.9597 -0.4977 -0.2435
C 0.5148 -0.6655 0.0945
O 0.9816 -1.6659 0.5542
C 1.3896 0.5523 -0.2710
O 1.0075 1.4044 -1.0028
Br 3.1305 0.5204 0.5171
H -1.0594 -0.2758 -1.3061
H -1.4644 -1.4320 -0.0131

10
N#CCC(=O)C(=O)Br conformer 3, 0.093 eV
N -1.7217 1.9529 -0.2361
C -1.1166 1.0395 -0.6031
C -0.3494 -0.1320 -1.0154
C 0.2067 -0.9073 0.1702
O 0.2965 -2.1015 0.1839
C 0.7081 -0.1095 1.3820
O 0.3474 -0.2477 2.4940
Br 2.1120 1.1329 0.8522
H -0.9697 -0.8159 -1.5898
H 0.4867 0.1887 -1.6379

N#CCC(=O)C(=O)C1CC1

conformer	shape	ΔE (eV)
1	C2-C3-C4-O5 0°; C3-C4-C6-O7 0°; C4-C6-C8-C9 147°	0.000
2	C2-C3-C4-O5 -116°; C3-C4-C6-O7 14°; C4-C6-C8-C9 -152°	0.025

17
N#CCC(=O)C(=O)C1CC1 conformer 1, 0.000 eV
N 2.2048 3.7591 2.0346
C 1.5659 2.8031 1.9260
C 0.7575 1.5973 1.8058
C 0.6812 1.0946 0.3747
O 1.2204 1.6270 -0.5600
C -0.1589 -0.1791 0.1989
O -0.6783 -0.6673 1.1825
C -0.2742 -0.7189 -1.1610
C -0.3842 -2.2293 -1.2743
C -1.5889 -1.3989 -1.5015
H 1.1608 0.8048 2.4365
H -0.2541 1.7800 2.1690
H 0.2446 -0.1784 -1.9349
H 0.1057 -2.6783 -2.1234
H -0.3227 -2.7692 -0.3419
H -1.9455 -1.2644 -2.5101
H -2.3341 -1.3821 -0.7209

17
N#CCC(=O)C(=O)C1CC1 conformer 2, 0.025 eV
N 0.1557 -1.4695 3.4100
C -0.6845 -1.3640 2.6236
C -1.7372 -1.1793 1.6281
C -1.3925 -0.0232 0.6973
O -2.0548 0.9803 0.6331
C -0.1664 -0.2398 -0.1995
O 0.2668 -1.3687 -0.3060
C 0.3856 0.9373 -0.8795
C 1.1064 0.6889 -2.1893
C 1.9030 0.9838 -0.9764
H -1.8255 -2.0946 1.0439
H -2.6796 -0.9535 2.1194
H -0.1495 1.8627 -0.7461
H 1.0927 -0.3329 -2.5364
H 1.0030 1.4546 -2.9412
H 2.4210 0.1611 -0.5075
H 2.3556 1.9569 -0.8734

N#CCC(=O)C(=O)[C@@H]1CO1

conformer	shape	ΔE (eV)
1	C2-C3-C4-O5 -1°; C3-C4-C6-O7 5°; C4-C6-C8-C9 -139°	0.000
2	C2-C3-C4-O5 134°; C3-C4-C6-O7 -47°; C4-C6-C8-C9 39°	0.012
3	C2-C3-C4-O5 116°; C3-C4-C6-O7 -16°; C4-C6-C8-C9 -137°	0.017

15
N#CCC(=O)C(=O)[C@@H]1CO1 conformer 1, 0.000 eV
N 2.3878 1.0265 3.6018
C 1.8675 1.1432 2.5775
C 1.2141 1.3049 1.2856
C 0.3831 0.0935 0.9069
O 0.2813 -0.9027 1.5753
C -0.3356 0.2121 -0.4408
O -0.1350 1.1751 -1.1421
C -1.2354 -0.9172 -0.8207
C -1.2005 -1.3672 -2.2223
O -2.2634 -0.5672 -1.7382
H 1.9530 1.4835 0.5039
H 0.5700 2.1849 1.2933
H -1.5079 -1.6111 -0.0391
H -0.5273 -0.8617 -2.9026
H -1.4516 -2.3968 -2.4384

15
N#CCC(=O)C(=O)[C@@H]1CO1 conformer 2, 0.012 eV
N -2.9978 0.9334 0.9161
C -1.9737 1.4329 0.7242
C -0.6615 2.0191 0.4646
C 0.3083 0.9850 -0.0905
O 1.0108 1.2016 -1.0438
C 0.4541 -0.2932 0.7439
O 0.6103 -0.1694 1.9366
C 0.4038 -1.6113 0.0623
C 1.0332 -1.8177 -1.2520
O -0.3706 -1.6285 -1.1360
H -0.7374 2.8375 -0.2462
H -0.2535 2.3904 1.4059
H 0.2683 -2.4505 0.7323
H 1.3379 -2.8258 -1.4995
H 1.5678 -1.0034 -1.7179

15
N#CCC(=O)C(=O)[C@@H]1CO1 conformer 3, 0.017 eV
N -1.6912 2.6006 -1.2544
C -0.5789 2.2940 -1.1922
C 0.8128 1.8533 -1.1327
C 0.8771 0.3531 -0.8820
O 1.3310 -0.4286 -1.6776
C 0.3673 -0.1102 0.4868
O 0.2283 0.7036 1.3678
C 0.0731 -1.5641 0.6386
C -1.1678 -1.9164 1.3503
O 0.0977 -2.0480 1.9730
H 1.3133 2.0661 -2.0735
H 1.3086 2.3758 -0.3155
H 0.4699 -2.2256 -0.1181
H -1.7792 -1.1096 1.7333
H -1.6621 -2.8440 1.0961

N#CCC(=O)C(=O)CF

conformer	shape	ΔE (eV)
1	C2-C3-C4-O5 -1°; C3-C4-C6-O7 0°; C4-C6-C8-F9 -180°	0.000
2	C2-C3-C4-O5 111°; C3-C4-C6-O7 -13°; C4-C6-C8-F9 178°	0.032
3	C2-C3-C4-O5 1°; C3-C4-C6-O7 26°; C4-C6-C8-F9 53°	0.074
4	C2-C3-C4-O5 -130°; C3-C4-C6-O7 35°; C4-C6-C8-F9 42°	0.080
5	C2-C3-C4-O5 99°; C3-C4-C6-O7 12°; C4-C6-C8-F9 58°	0.118

13
N#CCC(=O)C(=O)CF conformer 1, 0.000 eV
N -0.2809 3.5375 -1.5623
C 0.1817 2.5474 -1.1892
C 0.7730 1.2999 -0.7252
C -0.2566 0.3707 -0.1144
O -1.4296 0.6199 -0.0004
C 0.2951 -0.9695 0.3772
O 1.4653 -1.2290 0.2632
C -0.7295 -1.8927 0.9903
F -0.1311 -3.0496 1.3965
H 1.2685 0.7834 -1.5478
H 1.5500 1.4969 0.0144
H -1.2009 -1.4003 1.8418
H -1.5049 -2.1146 0.2559

13
N#CCC(=O)C(=O)CF conformer 2, 0.032 eV
N 0.4893 -2.6071 -1.8400
C 0.1398 -1.5057 -1.8335
C -0.2574 -0.1004 -1.7895
C 0.2499 0.5389 -0.5061
O 1.1254 1.3667 -0.4783
C -0.4436 0.0986 0.7862
O -1.4739 -0.5215 0.7382
C 0.2412 0.5263 2.0608
F -0.4871 0.1242 3.1416
H 0.1712 0.4345 -2.6328
H -1.3448 -0.0447 -1.8178
H 0.3536 1.6107 2.0712
H 1.2363 0.0793 2.0999

13
N#CCC(=O)C(=O)CF conformer 3, 0.074 eV
N 0.3471 -2.1009 3.2288
C 0.5337 -1.6974 2.1632
C 0.7811 -1.1992 0.8171
C -0.2451 -0.1716 0.3818
O -1.1640 0.2157 1.0534
C -0.1030 0.3102 -1.0656
O 0.4116 -0.4030 -1.8923
C -0.7033 1.6611 -1.3849
F -0.2039 2.5785 -0.4844
H 0.7761 -2.0189 0.0983
H 1.7736 -0.7487 0.7598
H -1.7872 1.6242 -1.2826
H -0.4167 1.9500 -2.3925

13
N#CCC(=O)C(=O)CF conformer 4, 0.080 eV
N -0.4738 2.3126 1.9486
C -0.9647 1.7110 1.0929
C -1.5416 0.9391 -0.0046
C -0.4847 0.0984 -0.7038
O -0.3373 0.0840 -1.8976
C 0.3069 -0.8745 0.1734
O -0.2508 -1.4229 1.0920
C 1.7246 -1.1871 -0.2437
F 2.3453 -0.0283 -0.6499
H -2.3006 0.2695 0.4017
H -1.9946 1.5987 -0.7400
H 1.7147 -1.8926 -1.0749
H 2.2566 -1.6080 0.6057